Proton affinities (calculated, isolated molecules, 298.15 K, ±2 kJ/mol)

**CN(C)C1CCN(C2CC2)C(=O)C1**

| ion formed | atom | proton affinity (kJ/mol) |
| --- | --- | --- |
| C[NH+](C)C1CCN(C2CC2)C(=O)C1 | N | 952.0 |
| CN(C)C1CCN(C2CC2)C(=[OH+])C1 | O | 940.4 |

**CN(C)C1CCN(CN)C(=O)C1**

| ion formed | atom | proton affinity (kJ/mol) |
| --- | --- | --- |
| C[NH+](C)C1CCN(CN)C(=O)C1 | N | 987.9 |
| CN(C)C1CCN(CN)C(=[OH+])C1 | O | 963.0 |
| CN(C)C1CCN(C[NH3+])C(=O)C1 | N | 942.0 |

**CN(C)C1CCN(CO)C(=O)C1**

| ion formed | atom | proton affinity (kJ/mol) |
| --- | --- | --- |
| C[NH+](C)C1CCN(CO)C(=O)C1 | N | 949.1 |
| CN(C)C1CCN(CO)C(=[OH+])C1 | O | 912.0 |